**Bond strengths (computed, isolated molecules, 298.15 K, some bonds left out, machine-learned potential, ±2 kJ/mol)**

O=CC(=O)C(=O)O

| bond | radicals formed | bond dissociation enthalpy (kJ/mol) |
| --- | --- | --- |
| C-C | formyl radical ([CH]=O) + O=[C]C(=O)O | 288.0 |
| C-C | O=[C]C=O + O=[C]O | 305.4 |
| C-H | O=[C]C(=O)C(=O)O + hydrogen atom ([H]) | 329.3 |
| C-O | O=[C]C(=O)C=O + hydroxyl radical ([OH]) | 406.7 |

O=CCNc1cccc(CO)c1

| bond | radicals formed | bond dissociation enthalpy (kJ/mol) |
| --- | --- | --- |
| C-N | [CH2]C=O + [NH]c1cccc(CO)c1 | 280.3 |
| C-H | O=C[CH]Nc1cccc(CO)c1 + hydrogen atom ([H]) | 310.5 |
| C-C | formyl radical ([CH]=O) + [CH2]Nc1cccc(CO)c1 | 315.3 |
| C-O | [CH2]c1cccc(NCC=O)c1 + hydroxyl radical ([OH]) | 341.7 |
| C-H | O=CCNc1cccc([CH]O)c1 + hydrogen atom ([H]) | 350.5 |
| N-H | O=CC[N]c1cccc(CO)c1 + hydrogen atom ([H]) | 381.6 |
| C-H | O=[C]CNc1cccc(CO)c1 + hydrogen atom ([H]) | 382.4 |
| C-C | O=CCNc1c[c]ccc1 + [CH2]O | 415.5 |
| C-N | [NH]CC=O + OCc1c[c]ccc1 | 425.2 |
| O-H | [O]Cc1cccc(NCC=O)c1 + hydrogen atom ([H]) | 438.4 |
| C-H | O=CCNc1c[c]cc(CO)c1 + hydrogen atom ([H]) | 470.6 |
| C-H | O=CCNc1[c]c(CO)ccc1 + hydrogen atom ([H]) | 474.5 |
| C-H | O=CCNc1[c]ccc(CO)c1 + hydrogen atom ([H]) | 475.4 |
| C-H | O=CCNc1cc[c]c(CO)c1 + hydrogen atom ([H]) | 476.3 |